# Computed bond strengths (gas phase, 298.15 K, from a machine-learned potential, ±0.5 kcal/mol)

## C=Cc1ccc2cccc(C(C)(C)C)c2c1

{"bond": "C-C", "radicals_formed": "vinyl radical ([CH]=C) + CC(C)(C)c1cccc2cc[c]cc12", "bond_dissociation_enthalpy_kcal_per_mol": 116.5}
{"bond": "C-C", "radicals_formed": "C=Cc1ccc2ccc[c]c2c1 + tert-butyl radical (C[C](C)C)", "bond_dissociation_enthalpy_kcal_per_mol": 93.5}
{"bond": "C-C", "radicals_formed": "C=Cc1ccc2cccc([C](C)C)c2c1 + methyl radical ([CH3])", "bond_dissociation_enthalpy_kcal_per_mol": 74.0}
{"bond": "C-H", "radicals_formed": "[CH]=Cc1ccc2cccc(C(C)(C)C)c2c1 + hydrogen atom ([H])", "bond_dissociation_enthalpy_kcal_per_mol": 110.9}
{"bond": "C-H", "radicals_formed": "C=[C]c1ccc2cccc(C(C)(C)C)c2c1 + hydrogen atom ([H])", "bond_dissociation_enthalpy_kcal_per_mol": 102.6}
{"bond": "C-H", "radicals_formed": "C=Cc1[c]cc2cccc(C(C)(C)C)c2c1 + hydrogen atom ([H])", "bond_dissociation_enthalpy_kcal_per_mol": 112.4}
{"bond": "C-H", "radicals_formed": "C=Cc1c[c]c2cccc(C(C)(C)C)c2c1 + hydrogen atom ([H])", "bond_dissociation_enthalpy_kcal_per_mol": 112.7}
{"bond": "C-H", "radicals_formed": "C=Cc1ccc2[c]ccc(C(C)(C)C)c2c1 + hydrogen atom ([H])", "bond_dissociation_enthalpy_kcal_per_mol": 113.3}
{"bond": "C-H", "radicals_formed": "C=Cc1ccc2c[c]cc(C(C)(C)C)c2c1 + hydrogen atom ([H])", "bond_dissociation_enthalpy_kcal_per_mol": 112.6}
{"bond": "C-H", "radicals_formed": "C=Cc1ccc2cc[c]c(C(C)(C)C)c2c1 + hydrogen atom ([H])", "bond_dissociation_enthalpy_kcal_per_mol": 109.9}
{"bond": "C-H", "radicals_formed": "[CH2]C(C)(C)c1cccc2ccc(C=C)cc12 + hydrogen atom ([H])", "bond_dissociation_enthalpy_kcal_per_mol": 99.5}
{"bond": "C-H", "radicals_formed": "C=Cc1[c]c2c(C(C)(C)C)cccc2cc1 + hydrogen atom ([H])", "bond_dissociation_enthalpy_kcal_per_mol": 108.1}

## COC(=O)COCS(C)(=O)=O

{"bond": "C-O", "radicals_formed": "methyl radical ([CH3]) + CS(=O)(=O)COCC([O])=O", "bond_dissociation_enthalpy_kcal_per_mol": 90.4}
{"bond": "C-O", "radicals_formed": "methoxy radical (C[O]) + CS(=O)(=O)COC[C]=O", "bond_dissociation_enthalpy_kcal_per_mol": 100.6}
{"bond": "C-C", "radicals_formed": "CO[C]=O + [CH2]OCS(C)(=O)=O", "bond_dissociation_enthalpy_kcal_per_mol": 90.7}
{"bond": "C-O", "radicals_formed": "[CH2]C(=O)OC + CS(=O)(=O)C[O]", "bond_dissociation_enthalpy_kcal_per_mol": 82.9}
{"bond": "C-O", "radicals_formed": "COC(=O)C[O] + [CH2]S(C)(=O)=O", "bond_dissociation_enthalpy_kcal_per_mol": 89.4}
{"bond": "C-S", "radicals_formed": "[CH2]OCC(=O)OC + C[S](=O)=O", "bond_dissociation_enthalpy_kcal_per_mol": 69.1}
{"bond": "C-S", "radicals_formed": "COC(=O)COC[S](=O)=O + methyl radical ([CH3])", "bond_dissociation_enthalpy_kcal_per_mol": 71.6}
{"bond": "C-H", "radicals_formed": "[CH2]OC(=O)COCS(C)(=O)=O + hydrogen atom ([H])", "bond_dissociation_enthalpy_kcal_per_mol": 100.1}
{"bond": "C-H", "radicals_formed": "COC(=O)[CH]OCS(C)(=O)=O + hydrogen atom ([H])", "bond_dissociation_enthalpy_kcal_per_mol": 91.6}
{"bond": "C-H", "radicals_formed": "COC(=O)CO[CH]S(C)(=O)=O + hydrogen atom ([H])", "bond_dissociation_enthalpy_kcal_per_mol": 96.4}
{"bond": "C-H", "radicals_formed": "[CH2]S(=O)(=O)COCC(=O)OC + hydrogen atom ([H])", "bond_dissociation_enthalpy_kcal_per_mol": 105.0}

## CNC(=O)OCC(C)C

{"bond": "C-N", "radicals_formed": "methyl radical ([CH3]) + CC(C)COC([NH])=O", "bond_dissociation_enthalpy_kcal_per_mol": 94.6}
{"bond": "C-N", "radicals_formed": "C[NH] + CC(C)CO[C]=O", "bond_dissociation_enthalpy_kcal_per_mol": 101.1}
{"bond": "C-O", "radicals_formed": "CN[C]=O + CC(C)C[O]", "bond_dissociation_enthalpy_kcal_per_mol": 99.1}
{"bond": "C-O", "radicals_formed": "CNC([O])=O + [CH2]C(C)C", "bond_dissociation_enthalpy_kcal_per_mol": 90.0}
{"bond": "C-C", "radicals_formed": "[CH2]OC(=O)NC + isopropyl radical (C[CH]C)", "bond_dissociation_enthalpy_kcal_per_mol": 88.1}
{"bond": "C-C", "radicals_formed": "C[CH]COC(=O)NC + methyl radical ([CH3])", "bond_dissociation_enthalpy_kcal_per_mol": 89.4}
{"bond": "C-H", "radicals_formed": "[CH2]NC(=O)OCC(C)C + hydrogen atom ([H])", "bond_dissociation_enthalpy_kcal_per_mol": 93.9}
{"bond": "N-H", "radicals_formed": "C[N]C(=O)OCC(C)C + hydrogen atom ([H])", "bond_dissociation_enthalpy_kcal_per_mol": 107.2}
{"bond": "C-H", "radicals_formed": "CNC(=O)O[CH]C(C)C + hydrogen atom ([H])", "bond_dissociation_enthalpy_kcal_per_mol": 98.3}
{"bond": "C-H", "radicals_formed": "CNC(=O)OC[C](C)C + hydrogen atom ([H])", "bond_dissociation_enthalpy_kcal_per_mol": 97.2}
{"bond": "C-H", "radicals_formed": "[CH2]C(C)COC(=O)NC + hydrogen atom ([H])", "bond_dissociation_enthalpy_kcal_per_mol": 101.9}